Conformers of C#Cc1ccc(CN)o1, computed (isolated molecules, atoms numbered as in the SMILES, hydrogens last, from a machine-learned potential, ±0.1 kcal/mol)

{"conformer": "1", "shape": "C5-C6-C7-N8 -115°; C6-C7-N8-H15 56°", "relative_energy_kcal_per_mol": 0.00}
{"conformer": "2", "shape": "C5-C6-C7-N8 -115°; C6-C7-N8-H15 -176°", "relative_energy_kcal_per_mol": 1.21}